# Conformers (calculated, isolated molecules, atoms numbered as in the SMILES, hydrogens last, from a machine-learned potential, ±0.1 kcal/mol)

## C=CO[C@@H](/C=C/c1ccc(OC)cc1)CCO

conformer,shape,energy above the lowest (kcal/mol)
1,C1-C2-O3-C4 -9°; C2-O3-C4-C5 81°; O3-C4-C5-C6 5°; C5-C6-C7-C8 166°; C9-C10-O11-C12 -1°,0.00
2,C1-C2-O3-C4 -6°; C2-O3-C4-C5 79°; O3-C4-C5-C6 12°; C5-C6-C7-C8 -165°; C9-C10-O11-C12 -179°,0.20
3,C1-C2-O3-C4 1°; C2-O3-C4-C5 76°; O3-C4-C5-C6 -131°; C5-C6-C7-C8 0°; C9-C10-O11-C12 180°,0.44
4,C1-C2-O3-C4 -174°; C2-O3-C4-C5 75°; O3-C4-C5-C6 9°; C5-C6-C7-C8 9°; C9-C10-O11-C12 0°,0.47
5,C1-C2-O3-C4 1°; C2-O3-C4-C5 159°; O3-C4-C5-C6 -131°; C5-C6-C7-C8 165°; C9-C10-O11-C12 -180°,0.90

## C=CO[C@@H](/C=C\c1ccc(OC)cc1)CCO

conformer,shape,energy above the lowest (kcal/mol)
1,C1-C2-O3-C4 1°; C2-O3-C4-C5 157°; O3-C4-C5-C6 -142°; C5-C6-C7-C8 55°; C9-C10-O11-C12 -2°,0.00
2,C1-C2-O3-C4 -2°; C2-O3-C4-C5 73°; O3-C4-C5-C6 -173°; C5-C6-C7-C8 52°; C9-C10-O11-C12 1°,1.16
3,C1-C2-O3-C4 166°; C2-O3-C4-C5 163°; O3-C4-C5-C6 -142°; C5-C6-C7-C8 54°; C9-C10-O11-C12 -2°,1.58
4,C1-C2-O3-C4 -3°; C2-O3-C4-C5 74°; O3-C4-C5-C6 -176°; C5-C6-C7-C8 40°; C9-C10-O11-C12 -179°,2.93
5,C1-C2-O3-C4 0°; C2-O3-C4-C5 73°; O3-C4-C5-C6 -157°; C5-C6-C7-C8 81°; C9-C10-O11-C12 0°,3.66

## NN[C@@H]1N[C@@H](CC(=O)c2ccncn2)C[C@@H]1C(=O)O

conformer,shape,energy above the lowest (kcal/mol)
1,H20-N1-N2-C3 -151°; N1-N2-C3-N4 -55°; N4-C5-C6-C7 -67°; C5-C6-C7-O8 -1°; C6-C7-C9-C10 -179°,0.00
2,H20-N1-N2-C3 31°; N1-N2-C3-N4 -50°; N4-C5-C6-C7 73°; C5-C6-C7-O8 90°; C6-C7-C9-C10 -177°; hydrogen bond N4-H···N14 2.18 Å,0.87
3,H20-N1-N2-C3 -167°; N1-N2-C3-N4 -65°; N4-C5-C6-C7 -57°; C5-C6-C7-O8 -83°; C6-C7-C9-C10 -179°,1.18
4,H20-N1-N2-C3 30°; N1-N2-C3-N4 -62°; N4-C5-C6-C7 -53°; C5-C6-C7-O8 -81°; C6-C7-C9-C10 -164°,1.30
5,H20-N1-N2-C3 32°; N1-N2-C3-N4 -144°; N4-C5-C6-C7 -59°; C5-C6-C7-O8 86°; C6-C7-C9-C10 -179°,1.73

## NN[C@@H]1N[C@@H](CC(=O)c2ccncn2)C[C@H]1C(=O)O

conformer,shape,energy above the lowest (kcal/mol)
1,H20-N1-N2-C3 90°; N1-N2-C3-N4 41°; N4-C5-C6-C7 -56°; C5-C6-C7-O8 93°; C6-C7-C9-C10 177°; hydrogen bond N1-H···N4 2.28 Å,0.00
2,H20-N1-N2-C3 -153°; N1-N2-C3-N4 -173°; N4-C5-C6-C7 -65°; C5-C6-C7-O8 1°; C6-C7-C9-C10 180°,0.74
3,H20-N1-N2-C3 30°; N1-N2-C3-N4 -53°; N4-C5-C6-C7 -172°; C5-C6-C7-O8 7°; C6-C7-C9-C10 -177°,1.37
4,H20-N1-N2-C3 87°; N1-N2-C3-N4 -171°; N4-C5-C6-C7 -172°; C5-C6-C7-O8 0°; C6-C7-C9-C10 178°,1.76
5,H20-N1-N2-C3 -84°; N1-N2-C3-N4 -67°; N4-C5-C6-C7 -178°; C5-C6-C7-O8 2°; C6-C7-C9-C10 179°,2.87